Geometry (calculated, gas phase, Å, at the energy minimum)

17
C6H7NO2S
H 1.094 -1.198 0.296
O -1.261 -1.056 2.175
O 0.540 0.250 2.473
H -1.836 -0.792 -0.437
H 0.180 0.261 3.369
C -0.565 1.704 -0.195
C 0.182 -0.596 0.300
S -0.301 -0.835 -2.312
H 0.752 1.339 -2.415
C -0.290 -0.510 1.731
H 1.415 1.200 0.188
H 1.889 0.094 -1.867
C 0.869 0.462 -1.784
C -0.853 -1.221 -0.621
C 0.554 0.764 -0.318
H -0.910 -2.298 -0.493
N -1.458 2.431 -0.090
SMILES: N#C[C@@H]1CSC[C@@H]1C(=O)O

22
C9H11NO
H 3.362 2.955 0.647
C -3.481 -1.922 1.404
C 1.573 2.567 -0.321
O 0.518 1.811 -0.719
H -3.399 -1.036 -0.498
C 1.673 -1.691 -0.711
C 0.504 0.448 -0.312
C 1.447 -0.347 -1.233
N 1.843 -2.739 -0.253
H 1.010 -0.411 -2.229
C -0.903 -0.033 -0.422
H 0.843 0.366 0.722
H 2.783 1.208 0.799
C 2.625 2.204 0.415
C -2.876 -1.234 0.429
H 2.405 0.166 -1.314
H -1.407 0.180 -1.359
C -1.521 -0.722 0.544
H -0.997 -0.924 1.473
H -2.972 -2.132 2.335
H -4.489 -2.290 1.292
H 1.460 3.576 -0.688
SMILES: C=C/C=C/[C@@H](CC#N)OC=C

22
C9H11NO
H -1.918 0.613 0.747
C 1.951 0.204 -2.467
H 1.777 1.999 -1.415
H 0.163 1.195 0.251
H 0.579 0.168 2.037
C 0.130 -1.486 0.674
O -0.623 1.181 -1.646
C 0.485 -1.630 3.096
C -2.457 1.063 -0.071
H -3.504 1.278 0.068
H 0.694 -1.173 4.052
C 0.044 -0.826 -0.490
C -1.914 1.346 -1.255
H -0.174 -1.370 -1.400
H -0.030 -2.558 0.663
C 0.274 0.644 -0.685
H 0.334 -2.701 3.074
H 2.412 0.635 -0.482
N 2.175 -0.382 -3.437
H -2.490 1.770 -2.064
C 1.675 0.931 -1.227
C 0.416 -0.901 1.975
SMILES: C=C/C=C\[C@@H](CC#N)OC=C

22
C10H8BrNO2
C 2.392 0.365 0.723
C -1.650 -0.501 -2.103
H -1.582 -2.608 -1.695
N -3.254 -0.760 -4.124
Br 3.712 0.323 2.147
H -0.056 -2.358 0.235
H -1.541 1.636 -2.272
C 1.033 -0.086 1.234
C -0.355 0.903 -0.639
C -0.377 -1.484 -0.315
O -0.183 0.320 3.224
H 1.126 -1.049 1.731
C -1.234 -1.630 -1.397
C -1.210 0.768 -1.722
C 0.068 -0.221 0.072
H -0.027 1.887 -0.332
H 2.754 -0.300 -0.053
C 0.489 0.918 2.229
C -2.537 -0.644 -3.221
O 0.602 2.111 2.126
H 2.357 1.388 0.366
H -0.528 1.023 3.789
SMILES: N#Cc1ccc([C@@H](CBr)C(=O)O)cc1

31
C10H16N4O
H 0.820 1.318 -2.947
C -1.397 -1.987 -1.005
H 2.561 1.977 1.297
H -0.631 -2.369 -1.679
H -3.612 -1.869 0.529
C -2.820 -2.459 0.997
O 3.893 1.775 -0.117
C -1.113 -0.623 1.104
C 1.919 2.996 -0.291
N 2.977 2.609 0.620
H 2.231 2.375 -2.747
H -1.117 -3.612 0.381
H -3.304 -3.235 1.591
H -2.507 -3.802 -0.674
H 1.198 3.541 0.314
C -0.526 0.500 1.675
C -1.945 -3.074 -0.088
H -2.200 -1.599 -1.638
C 1.681 1.541 -2.322
C -0.820 -0.826 -0.245
C 0.467 1.056 -0.281
H -2.617 -0.993 2.577
H -1.345 -2.195 2.530
H -0.699 0.729 2.721
H 2.330 0.665 -2.301
H 2.339 3.658 -1.043
N -0.034 0.001 -0.937
N 1.249 1.918 -0.988
C -1.979 -1.565 1.901
H 4.734 2.207 0.042
N 0.265 1.344 1.021
SMILES: CN(CNO)c1ncc2c(n1)CCCC2

28
C10H15FOS
C 0.334 0.114 -1.897
H -2.146 -1.806 0.670
H -1.763 1.671 -1.301
H -0.268 -3.344 1.288
H -1.998 1.056 0.337
H -1.105 -2.756 2.732
C 1.083 1.202 -1.116
C -0.860 -0.250 -1.028
C -1.294 1.115 -0.489
H -0.004 2.857 -0.289
H 3.051 0.421 -1.308
C 0.041 1.784 -0.107
H 2.197 -0.095 0.160
S -2.239 -1.014 -1.954
H -1.523 -2.057 -2.390
H 0.952 -0.758 -2.103
F 1.390 2.238 -2.013
C -0.484 -2.461 1.887
C 0.640 1.448 2.469
H -0.012 0.542 -2.835
H 2.852 1.547 0.050
C -1.199 -1.423 1.057
H 0.875 1.329 3.498
C 2.383 0.741 -0.510
C 0.382 1.586 1.299
H 0.453 -2.060 2.267
H -1.397 -0.532 1.657
O -0.340 -1.096 -0.030
SMILES: C#C[C@@H]1C[C@](S)(OCC)C[C@@]1(C)F